# Computed bond lengths and angles of C[C@H]1CC[C@H](Oc2ccc(Cl)cc2F)Cc2onnc21 (isolated molecules, atoms numbered as in the SMILES, hydrogens last)

bond: length (Å)
C1-C2: 1.530
C2-C3: 1.533
C3-C4: 1.531
C4-C5: 1.522
C5-O6: 1.437
O6-C7: 1.366
C7:C8: 1.390
C8:C9: 1.390
C9:C10: 1.388
C10-Cl11: 1.729
C10:C12: 1.389
C12:C13: 1.381
C13-F14: 1.341
C5-C15: 1.527
C15-C16: 1.485
C16:O17: 1.338
O17:N18: 1.427
N18:N19: 1.256
N19:C20: 1.379
C20-C2: 1.492
C13:C7: 1.393
C20:C16: 1.356

angle: value (degrees)
C1-C2-C3: 112.7
C1-C2-C20: 111.0
C3-C2-C20: 111.9
C2-C3-C4: 117.2
C3-C4-C5: 117.0
C4-C5-O6: 106.7
C4-C5-C15: 115.8
O6-C5-C15: 110.4
C5-O6-C7: 114.9
O6-C7-C8: 120.5
O6-C7-C13: 121.2
C8-C7-C13: 118.2
C7-C8-C9: 120.8
C8-C9-C10: 119.2